Calculated conformers (gas phase, atoms numbered as in the SMILES, hydrogens last, from a machine-learned potential, ±0.004 eV):

Cc1cc2c(C)nccc2cc1[C@](N)(O)[C@H]1[C@H]2N[C@H]2C[C@H]1O

conformer: shape | ΔE (eV)
1: C11-C12-C13-N14 133°; C12-C13-N14-H33 -58°; C12-C13-O15-H35 -87°; C12-C13-C16-C17 60°; C20-C21-O22-H43 92°; hydrogen bond N14-H···O22 2.24 Å; hydrogen bond O15-H···N18 1.86 Å; hydrogen bond O22-H···O15 1.90 Å | 0.000
2: C11-C12-C13-N14 -29°; C12-C13-N14-H33 76°; C12-C13-O15-H35 151°; C12-C13-C16-C17 175°; C20-C21-O22-H43 50°; hydrogen bond N14-H···O22 2.08 Å; hydrogen bond O22-H···N18 1.94 Å | 0.026
3: C11-C12-C13-N14 137°; C12-C13-N14-H33 -53°; C12-C13-O15-H35 74°; C12-C13-C16-C17 81°; C20-C21-O22-H43 63°; hydrogen bond N14-H···O22 2.20 Å; hydrogen bond O22-H···N18 2.06 Å | 0.045
4: C11-C12-C13-N14 -33°; C12-C13-N14-H33 63°; C12-C13-O15-H35 -171°; C12-C13-C16-C17 51°; C20-C21-O22-H43 52°; hydrogen bond O15-H···O22 1.91 Å; hydrogen bond O22-H···N18 1.96 Å | 0.052

Cc1cc2c(/C=N\O)ccnc2cc1/C=N/O

1: C4-C5-C6-N7 145°; C6-N7-O8-H23 -176°; C13-C14-C15-N16 179°; C15-N16-O17-H28 -180° | 0.000
2: C4-C5-C6-N7 -64°; C6-N7-O8-H23 -178°; C13-C14-C15-N16 179°; C15-N16-O17-H28 180° | 0.020
3: C4-C5-C6-N7 -144°; C6-N7-O8-H23 176°; C13-C14-C15-N16 15°; C15-N16-O17-H28 -179° | 0.025
4: C4-C5-C6-N7 -144°; C6-N7-O8-H23 176°; C13-C14-C15-N16 -12°; C15-N16-O17-H28 179° | 0.026